Isomers (computed, gas phase, 298.15 K, ±0.9 kJ/mol):

C12H12FN:

isomer,ΔH relative to the lowest isomer listed (kJ/mol)
C#CCC/C(=N\C)c1ccc(F)cc1,0.0
C#CCC/C(=N/C)c1ccc(F)cc1,1.6

C9H10N2:

isomer,ΔH relative to the lowest isomer listed (kJ/mol)
C=C/C=N/Cc1ccncc1,0.0
C=C/C=N\Cc1ccncc1,13.5